# Conformers (computed, gas phase, atoms numbered as in the SMILES, hydrogens last, from a machine-learned potential, ±0.1 kcal/mol)

## CN(C#N)c1nnc(C#CS(C)(=O)=O)o1

conformer  shape              energy above the lowest (kcal/mol)
1          C1-N2-C5-N6 -3°    0.00
2          C1-N2-C5-N6 -4°    0.19
3          C1-N2-C5-N6 -174°  2.01

## CN(/C(=C\Cl)NC(=O)n1nnnc1C(=O)OC=O)c1ccncc1

conformer  shape                                                                                        energy above the lowest (kcal/mol)
1          C1-N2-C3-C4 58°; N2-C3-N6-C7 -154°; C3-N6-C7-O8 -7°; N6-C7-N9-N10 -7°; N12-C13-C14-O15 -70°  0.00
2          C1-N2-C3-C4 60°; N2-C3-N6-C7 -167°; C3-N6-C7-O8 -4°; N6-C7-N9-N10 7°; N12-C13-C14-O15 70°    0.04
3          C1-N2-C3-C4 -56°; N2-C3-N6-C7 141°; C3-N6-C7-O8 13°; N6-C7-N9-N10 3°; N12-C13-C14-O15 -88°   0.75
4          C1-N2-C3-C4 -62°; N2-C3-N6-C7 171°; C3-N6-C7-O8 3°; N6-C7-N9-N10 -6°; N12-C13-C14-O15 94°    1.23
5          C1-N2-C3-C4 -61°; N2-C3-N6-C7 166°; C3-N6-C7-O8 4°; N6-C7-N9-N10 -3°; N12-C13-C14-O15 -65°   2.68

## CN(/C(=C/Cl)c1nnon1)S(=O)(=O)[C@@]1(O)CCC[C@@H]1OC(F)(F)F

conformer  shape                                                                                                                                  energy above the lowest (kcal/mol)
1          C1-N2-C3-C4 -109°; N2-C3-C6-N7 -6°; C1-N2-S11-O12 18°; N2-S11-C14-O15 -58°; S11-C14-O15-H29 -68°                                       0.00
2          C1-N2-C3-C4 -118°; N2-C3-C6-N7 -153°; C1-N2-S11-O12 24°; N2-S11-C14-O15 167°; S11-C14-O15-H29 -66°                                     0.54
3          C1-N2-C3-C4 95°; N2-C3-C6-N7 -156°; C1-N2-S11-O12 147°; N2-S11-C14-O15 43°; S11-C14-O15-H29 -78°                                       1.40
4          C1-N2-C3-C4 128°; N2-C3-C6-N7 143°; C1-N2-S11-O12 -165°; N2-S11-C14-O15 -47°; S11-C14-O15-H29 -155°; hydrogen bond O15-H···O20 2.12 Å  2.08
5          C1-N2-C3-C4 62°; N2-C3-C6-N7 7°; C1-N2-S11-O12 -172°; N2-S11-C14-O15 -74°; S11-C14-O15-H29 -62°                                        2.70

## CN(/C(=C/Cl)c1nnon1)S(=O)(=O)[C@@]1(O)CCC[C@H]1OC(F)(F)F

conformer  shape                                                                                                                                energy above the lowest (kcal/mol)
1          C1-N2-C3-C4 124°; N2-C3-C6-N7 -29°; C1-N2-S11-O12 -24°; N2-S11-C14-O15 -41°; S11-C14-O15-H29 82°; hydrogen bond O15-H···N7 2.00 Å    0.00
2          C1-N2-C3-C4 119°; N2-C3-C6-N7 -42°; C1-N2-S11-O12 -18°; N2-S11-C14-O15 50°; S11-C14-O15-H29 -78°; hydrogen bond O15-H···N7 1.97 Å    0.24
3          C1-N2-C3-C4 23°; N2-C3-C6-N7 51°; C1-N2-S11-O12 44°; N2-S11-C14-O15 75°; S11-C14-O15-H29 47°; hydrogen bond O15-H···O12 2.17 Å       2.32
4          C1-N2-C3-C4 -30°; N2-C3-C6-N7 151°; C1-N2-S11-O12 165°; N2-S11-C14-O15 -20°; S11-C14-O15-H29 -52°; hydrogen bond O15-H···N10 1.97 Å  3.46

## CN(/C(=C\Cl)c1nnon1)S(=O)(=O)[C@@]1(O)CCC[C@@H]1OC(F)(F)F

conformer  shape                                                                                                                                energy above the lowest (kcal/mol)
1          C1-N2-C3-C4 107°; N2-C3-C6-N7 178°; C1-N2-S11-O12 -34°; N2-S11-C14-O15 -56°; S11-C14-O15-H29 -75°; hydrogen bond O15-H···O20 2.11 Å  0.00
2          C1-N2-C3-C4 89°; N2-C3-C6-N7 180°; C1-N2-S11-O12 -160°; N2-S11-C14-O15 -62°; S11-C14-O15-H29 -73°                                    0.20
3          C1-N2-C3-C4 74°; N2-C3-C6-N7 -168°; C1-N2-S11-O12 154°; N2-S11-C14-O15 -64°; S11-C14-O15-H29 -73°                                    0.45
4          C1-N2-C3-C4 -54°; N2-C3-C6-N7 172°; C1-N2-S11-O12 176°; N2-S11-C14-O15 -26°; S11-C14-O15-H29 -58°; hydrogen bond O15-H···N10 2.02 Å  1.45
5          C1-N2-C3-C4 -55°; N2-C3-C6-N7 173°; C1-N2-S11-O12 41°; N2-S11-C14-O15 -13°; S11-C14-O15-H29 -62°; hydrogen bond O15-H···N10 1.97 Å   1.74

## CN(/C(=C\Cl)c1nnon1)S(=O)(=O)[C@@]1(O)CCC[C@H]1OC(F)(F)F

conformer  shape                                                                                                                               energy above the lowest (kcal/mol)
1          C1-N2-C3-C4 -93°; N2-C3-C6-N7 172°; C1-N2-S11-O12 -142°; N2-S11-C14-O15 73°; S11-C14-O15-H29 49°; hydrogen bond O15-H···O12 2.19 Å  0.00
2          C1-N2-C3-C4 87°; N2-C3-C6-N7 34°; C1-N2-S11-O12 -20°; N2-S11-C14-O15 58°; S11-C14-O15-H29 58°                                       0.22
3          C1-N2-C3-C4 101°; N2-C3-C6-N7 -8°; C1-N2-S11-O12 -27°; N2-S11-C14-O15 -37°; S11-C14-O15-H29 79°; hydrogen bond O15-H···N7 2.05 Å    0.43
4          C1-N2-C3-C4 -52°; N2-C3-C6-N7 175°; C1-N2-S11-O12 41°; N2-S11-C14-O15 -24°; S11-C14-O15-H29 -51°; hydrogen bond O15-H···N10 1.95 Å  0.65
5          C1-N2-C3-C4 59°; N2-C3-C6-N7 -175°; C1-N2-S11-O12 -44°; N2-S11-C14-O15 20°; S11-C14-O15-H29 54°; hydrogen bond O15-H···N10 1.95 Å   1.28